Reaction enthalpies from bond strengths, calculated (gas phase, 298.15 K, bond dissociation enthalpies in kJ/mol, ±2 kJ/mol)

COc1nc(SC)cs1 + ammonia (N) → CSN + COc1nccs1; broken S-C in COc1nc(SC)cs1 370.1, N-H in ammonia (N) 448.6; formed S-N in CSN 280.9, C-H in COc1nccs1 478.5; ΔH 818.7 - 759.4 = 59.3 kJ/mol

OCC=CCCl + chlorine (ClCl) → OCCl + ClC=CCCl; broken C-C in OCC=CCCl 411.5, Cl-Cl in chlorine (ClCl) 242.0; formed C-Cl in OCCl 348.1, C-Cl in ClC=CCCl 398.0; ΔH 653.5 - 746.1 = -92.6 kJ/mol

C=C(C=CBr)C(=O)O + hydrogen sulfide (S) → SC=CBr + acrylic acid (C=CC(=O)O); broken C-C in C=C(C=CBr)C(=O)O 479.8, S-H in hydrogen sulfide (S) 380.5; formed C-S in SC=CBr 363.5, C-H in acrylic acid (C=CC(=O)O) 470.4; ΔH 860.3 - 833.9 = 26.4 kJ/mol

CN=CCC#N + hydrogen chloride (Cl) → CN=CC(Cl)C#N + hydrogen ([H][H]); broken C-H in CN=CCC#N 353.4, Cl-H in hydrogen chloride (Cl) 431.1; formed C-Cl in CN=CC(Cl)C#N 258.8, H-H in hydrogen ([H][H]) 435.4; ΔH 784.5 - 694.2 = 90.3 kJ/mol